**Enthalpies of isomers (calculated, gas phase, 298.15 K)**

C14H21N3O2 (±1.2 kJ/mol):

isomer,enthalpy above the lowest of these (kJ/mol)
NNc1ccc([C@H](O)[C@H]2C[C@H]3COCC[C@@H]3N2)cc1,12.6
NNc1ccc([C@H](O)[C@H]2C[C@H]3COCC[C@H]3N2)cc1,9.2
NNc1ccc([C@H](O)[C@H]2C[C@@H]3COCC[C@H]3N2)cc1,2.1
NNc1ccc([C@H](O)[C@H]2C[C@@H]3COCC[C@@H]3N2)cc1,0.0

C15H24ClFN2O3Si (±1.4 kJ/mol):

isomer,enthalpy above the lowest of these (kJ/mol)
COC(=O)[C@H](O)[C@H](C[C@@](C)(F)CCl)c1cc([Si](C)(C)C)cnn1,11.4
COC(=O)[C@H](O)[C@H](C[C@](C)(F)CCl)c1cc([Si](C)(C)C)cnn1,11.4
COC(=O)[C@H](O)[C@@H](C[C@](C)(F)CCl)c1cc([Si](C)(C)C)cnn1,0.0
COC(=O)[C@H](O)[C@@H](C[C@@](C)(F)CCl)c1cc([Si](C)(C)C)cnn1,0.0

C11H18N4O2 (±1.1 kJ/mol):

isomer,enthalpy above the lowest of these (kJ/mol)
CN[C@H]1C[C@H](O)CC[C@H]1OCc1ccnnn1,4.5
CN[C@H]1C[C@@H](O)CC[C@H]1OCc1ccnnn1,1.1
CN[C@H]1C[C@H](O)CC[C@@H]1OCc1ccnnn1,0.2
CN[C@H]1C[C@@H](O)CC[C@@H]1OCc1ccnnn1,0.0

C13H27N3OSi (±3 kJ/mol):

isomer,enthalpy above the lowest of these (kJ/mol)
CC(=O)NCN1C[C@H]2CN[C@@H](C)C[C@]21[Si](C)(C)C,139.0
C[Si](C)(C)NC(=O)[C@H]1CC[C@H]2CC[C@@H](NN)C[C@@H]21,0.0